Calculated geometry (gas phase, Å, at the energy minimum)

CSc1ccc2cccc(N)c2c1, C11H11NS:

24
CSc1ccc2cccc(N)c2c1
C -0.743 -3.648 1.981
S -1.963 -2.413 1.479
C -0.964 -1.388 0.443
C -0.370 -1.910 -0.732
C 0.386 -1.102 -1.536
C 0.568 0.273 -1.239
C 1.354 1.106 -2.068
C 1.510 2.430 -1.748
C 0.880 2.976 -0.614
C 0.101 2.195 0.212
N -0.484 2.727 1.363
C -0.056 0.806 -0.082
C -0.801 -0.059 0.758
H 0.060 -3.182 2.545
H -1.268 -4.359 2.615
H -0.340 -4.173 1.119
H -0.523 -2.950 -0.987
H 0.850 -1.503 -2.428
H 1.824 0.686 -2.946
H 2.110 3.074 -2.376
H 1.002 4.028 -0.388
H -0.511 3.733 1.366
H -1.391 2.348 1.584
H -1.230 0.306 1.680

Rotational constants (GHz): 1.518, 0.439, 0.354

CSc1ccc2cccc(NC(C)=O)c2c1, C13H13NOS:

29
CSc1ccc2cccc(NC(C)=O)c2c1
C 1.043 0.863 3.630
S 2.549 0.594 2.693
C 1.950 0.418 1.056
C 2.942 0.215 0.057
C 2.585 0.064 -1.252
C 1.223 0.101 -1.649
C 0.835 -0.051 -3.000
C -0.489 -0.008 -3.357
C -1.478 0.186 -2.372
C -1.133 0.336 -1.052
N -2.147 0.537 -0.072
C -2.554 -0.410 0.836
C -2.167 -1.833 0.525
O -3.202 -0.097 1.816
C 0.234 0.304 -0.654
C 0.623 0.463 0.701
H 0.532 1.766 3.301
H 1.357 0.988 4.663
H 0.375 0.007 3.562
H 3.984 0.186 0.347
H 3.344 -0.088 -2.007
H 1.602 -0.202 -3.748
H -0.780 -0.122 -4.391
H -2.524 0.218 -2.642
H -2.357 1.482 0.211
H -2.452 -2.100 -0.491
H -1.087 -1.955 0.607
H -2.662 -2.482 1.239
H -0.145 0.621 1.443

Rotational constants (GHz): 0.582, 0.429, 0.265

CSc1ccc2cccc(S(C)(=O)=O)c2c1, C12H12O2S2:

28
CSc1ccc2cccc(S(C)(=O)=O)c2c1
C -3.501 0.854 1.393
S -2.646 2.406 1.107
C -1.055 1.874 0.605
C -0.118 2.908 0.339
C 1.159 2.598 -0.026
C 1.576 1.248 -0.161
C 2.905 0.932 -0.524
C 3.311 -0.371 -0.656
C 2.387 -1.412 -0.451
C 1.088 -1.131 -0.096
S 0.003 -2.523 0.054
C -1.003 -2.394 -1.394
O -0.851 -2.353 1.195
O 0.791 -3.713 -0.071
C 0.635 0.211 0.080
C -0.684 0.556 0.477
H -3.580 0.273 0.477
H -4.498 1.126 1.730
H -3.007 0.270 2.166
H -0.425 3.941 0.441
H 1.878 3.384 -0.216
H 3.600 1.743 -0.694
H 4.330 -0.606 -0.927
H 2.682 -2.445 -0.569
H -1.508 -1.431 -1.396
H -0.370 -2.507 -2.270
H -1.724 -3.206 -1.331
H -1.374 -0.234 0.719

Rotational constants (GHz): 0.612, 0.366, 0.242